## Electron affinities of radicals, computed (gas phase, 298.15 K, ±0.4 kcal/mol)

| radical | anion | electron affinity (kcal/mol) |
| --- | --- | --- |
| NCOP([O])(=O)O | NCOP(=O)([O-])O | 98.4 |